## Calculated bond strengths (gas phase, 298.15 K, ±0.02 eV)

### CC(=O)NC(=S)Nc1ccc(C(F)(F)F)cc1

bond	radicals formed	bond dissociation enthalpy (eV)
C-C	[CH3] (methyl radical) + O=[C]NC(=S)Nc1ccc(C(F)(F)F)cc1	3.985
C-N	C[C]=O (acetyl radical) + [NH]C(=S)Nc1ccc(C(F)(F)F)cc1	3.866
C-N	CC([NH])=O + FC(F)(F)c1ccc(N[C]=S)cc1	4.262
C-N	CC(=O)N[C]=S + [NH]c1ccc(C(F)(F)F)cc1	3.593
C-N	CC(=O)NC([NH])=S + FC(F)(F)c1cc[c]cc1	4.142
C-C	CC(=O)NC(=S)Nc1cc[c]cc1 + F[C](F)F	4.824
C-F	CC(=O)NC(=S)Nc1ccc([C](F)F)cc1 + [F] (fluorine atom)	5.148
C-H	[CH2]C(=O)NC(=S)Nc1ccc(C(F)(F)F)cc1 + [H] (hydrogen atom)	4.254
N-H	CC(=O)[N]C(=S)Nc1ccc(C(F)(F)F)cc1 + [H] (hydrogen atom)	4.067
N-H	CC(=O)NC(=S)[N]c1ccc(C(F)(F)F)cc1 + [H] (hydrogen atom)	4.262
C-H	CC(=O)NC(=S)Nc1[c]cc(C(F)(F)F)cc1 + [H] (hydrogen atom)	4.700
C-H	CC(=O)NC(=S)Nc1c[c]c(C(F)(F)F)cc1 + [H] (hydrogen atom)	4.946

### CC(=O)NC(=S)Nc1cccs1

bond	radicals formed	bond dissociation enthalpy (eV)
C-C	[CH3] (methyl radical) + O=[C]NC(=S)Nc1cccs1	3.976
C-N	C[C]=O (acetyl radical) + [NH]C(=S)Nc1cccs1	3.929
C-N	CC([NH])=O + S=[C]Nc1cccs1	4.358
C-N	CC(=O)N[C]=S + [NH]c1cccs1	3.247
C-N	CC(=O)NC([NH])=S + [c]1cccs1	4.283
C-H	[CH2]C(=O)NC(=S)Nc1cccs1 + [H] (hydrogen atom)	4.251
N-H	CC(=O)[N]C(=S)Nc1cccs1 + [H] (hydrogen atom)	4.095
N-H	CC(=O)NC(=S)[N]c1cccs1 + [H] (hydrogen atom)	3.958
C-H	CC(=O)NC(=S)Nc1[c]ccs1 + [H] (hydrogen atom)	4.928
C-H	CC(=O)NC(=S)Nc1c[c]cs1 + [H] (hydrogen atom)	4.998
C-H	CC(=O)NC(=S)Nc1cc[c]s1 + [H] (hydrogen atom)	5.097

### CC(=O)NNC(=S)N[Si](C)(C)C

bond	radicals formed	bond dissociation enthalpy (eV)
C-C	[CH3] (methyl radical) + C[Si](C)(C)NC(=S)NN[C]=O	3.914
C-N	C[C]=O (acetyl radical) + C[Si](C)(C)NC(=S)N[NH]	3.170
N-N	CC([NH])=O + C[Si](C)(C)NC([NH])=S	2.965
C-N	CC(=O)N[NH] + C[Si](C)(C)N[C]=S	3.167
C-N	CC(=O)NN[C]=S + C[Si](C)(C)[NH]	4.423
N-Si	CC(=O)NNC([NH])=S + C[Si](C)C	4.586
C-Si	CC(=O)NNC(=S)N[Si](C)C + [CH3] (methyl radical)	4.072
C-H	[CH2]C(=O)NNC(=S)N[Si](C)(C)C + [H] (hydrogen atom)	4.258
N-H	CC(=O)[N]NC(=S)N[Si](C)(C)C + [H] (hydrogen atom)	3.409
N-H	CC(=O)N[N]C(=S)N[Si](C)(C)C + [H] (hydrogen atom)	3.504
N-H	CC(=O)NNC(=S)[N][Si](C)(C)C + [H] (hydrogen atom)	4.251
C-H	[CH2][Si](C)(C)NC(=S)NNC(C)=O + [H] (hydrogen atom)	4.390